Electron affinities of radicals, computed (isolated molecules, 298.15 K, from a machine-learned potential, ±2 kJ/mol):

radical	anion	electron affinity (kJ/mol)
C[C]1COC1=O	C[C-]1COC1=O	160.7
CC[C]1COC1=O	CC[C-]1COC1=O	168.0
CC(=O)O[C]1COC1=O	CC(=O)O[C-]1COC1=O	197.8
[CH2]C(=O)OC1COC1=O	[CH2-]C(=O)OC1COC1=O	229.4
COC(=O)[C]1COC1=O	COC(=O)[C-]1COC1=O	287.5